Calculated forces (±0.00018 hartree/bohr), one bond to hydrogen stretched or pressed. Atoms in the order of the SMILES, hydrogens last

| molecule | bond | relaxed length (bohr) | length (bohr) | force on H, away from its neighbour (hartree/bohr) | energy above the relaxed shape (hartree) |
| --- | --- | --- | --- | --- | --- |
| C[Si](C)(C)NC(=S)NC(F)(F)F | N8–H23 | 1.904 | 2.285 | -0.0973 | 0.0227 |